## Electron affinities of radicals, computed (gas phase, 298.15 K, machine-learned potential, ±2 kJ/mol)

radical: anion | electron affinity (kJ/mol)
C=C[C](C#N)OC(C)=O: C=C[C-](C#N)OC(C)=O | 183
[CH2]C(=O)OC(C#N)C=C: C=CC(C#N)OC([CH2-])=O | 229
C=CC(C)OC(=O)[CH]c1ccc(C(F)(F)F)cc1: C=CC(C)OC(=O)[CH-]c1ccc(C(F)(F)F)cc1 | 242
[CH2]C(=O)OC(C=C)C=C: C=CC(C=C)OC([CH2-])=O | 186
C=C[C](C=O)OC(=O)CCCO: C=C[C-](C=O)OC(=O)CCCO | 223
C=CC(C=O)OC(=O)[CH]CCO: C=CC(C=O)OC(=O)[CH-]CCO | 240
C=CC(C=O)OC(=O)CCC[O]: C=CC(C=O)OC(=O)CCC[O-] | 209
C=C[C](C=O)OC(=O)CCO: C=C[C-](C=O)OC(=O)CCO | 222
C=CC(C=O)OC(=O)[CH]CO: C=CC(C=O)OC(=O)[CH-]CO | 224
C=CC(C=O)OC(=O)CC[O]: C=CC(C=O)OC(=O)CC[O-] | 247
C=C[C](C=O)OC(=O)Cc1ccc(N)cc1: C=C[C-](C=O)OC(=O)Cc1ccc(N)cc1 | 205
C=CC(C=O)OC(=O)[CH]c1ccc(N)cc1: C=CC(C=O)OC(=O)[CH-]c1ccc(N)cc1 | 213
C=CC(C=O)OC(=O)Cc1ccc([NH])cc1: C=CC(C=O)OC(=O)Cc1ccc([NH-])cc1 | 191